## Computed proton affinities (gas phase, 298.15 K, ±2 kJ/mol)

### COc1ccc(BCC2CO2)cc1

ion formed,atom,proton affinity (kJ/mol)
COc1ccc(BCC2C[OH+]2)cc1,O,844.5
C[OH+]c1ccc(BCC2CO2)cc1,O,776.6

### COc1ccc(BCCF)cc1

ion formed,atom,proton affinity (kJ/mol)
C[OH+]c1ccc(BCCF)cc1,O,762.2